Computed proton affinities (gas phase, 298.15 K, ±2 kJ/mol):

OCC1CCC(O)C1

ion formed: atom, proton affinity (kJ/mol)
- OCC1CCC([OH2+])C1: O, 889.8

NCC1CC(S)C(=O)O1

- [NH3+]CC1CC(S)C(=O)O1: N, 909.4
- NCC1CC(S)C(=[OH+])O1: O, 850.4
- NCC1CC([SH2+])C(=O)O1: S, 799.2

CC(=O)C1CCC(=O)O1

- CC(=O)C1CCC(=[OH+])O1: O, 841.2
- CC(=[OH+])C1CCC(=O)O1: O, 816.0
- CC(=O)C1CCC(=O)[OH+]1: O, 787.2

NC(=O)CC=NCC=O

- NC(=O)CC=[NH+]CC=O: N, 948.7

OCc1cc(O)n[nH]1

- OCc1cc(O)[nH+][nH]1: N, 919.8
- Oc1cc(C[OH2+])[nH]n1: O, 766.8
- OCc1cc([OH2+])n[nH]1: O, 745.2

N#CCC1CN1[N+](=O)[O-]

- N#CCC1C[NH+]1[N+](=O)[O-]: N, 781.8
- [NH+]#CCC1CN1[N+](=O)[O-]: N, 775.5

N#CC1CC(F)CCS1

- [NH+]#CC1CC(F)CCS1: N, 812.2
- N#CC1CC(F)CC[SH+]1: S, 778.5